## Computed bond lengths and angles (gas phase, atoms numbered as in the SMILES, hydrogens last)

### NS(=O)(=O)[C@H]1C[C@@H](C=O)[C@H]2CCCCN[C@H]2C1

| bond | length (Å) |
| --- | --- |
| N1-S2 | 1.647 |
| S2=O3 | 1.430 |
| S2=O4 | 1.429 |
| S2-C5 | 1.779 |
| C5-C6 | 1.522 |
| C6-C7 | 1.519 |
| C7-C8 | 1.506 |
| C8=O9 | 1.206 |
| C7-C10 | 1.540 |
| C10-C11 | 1.536 |
| C11-C12 | 1.529 |
| C12-C13 | 1.526 |
| C13-C14 | 1.526 |
| C14-N15 | 1.460 |
| N15-C16 | 1.457 |
| C16-C17 | 1.529 |
| C17-C5 | 1.521 |
| C16-C10 | 1.533 |

| angle | value (degrees) |
| --- | --- |
| N1-S2-O3 | 107.4 |
| N1-S2-O4 | 107.8 |
| N1-S2-C5 | 103.4 |
| O3-S2-O4 | 121.4 |
| O3-S2-C5 | 107.8 |
| O4-S2-C5 | 107.6 |
| S2-C5-C6 | 111.6 |
| S2-C5-C17 | 111.3 |
| C6-C5-C17 | 111.3 |
| C5-C6-C7 | 108.4 |
| C6-C7-C8 | 112.6 |
| C6-C7-C10 | 113.3 |
| C8-C7-C10 | 109.6 |
| C7-C8-O9 | 124.9 |

### NS(=O)(=O)[C@H]1C[C@H](CCO)C[C@H]1Nc1ncsn1

| bond | length (Å) |
| --- | --- |
| N1-S2 | 1.625 |
| S2=O3 | 1.428 |
| S2=O4 | 1.427 |
| S2-C5 | 1.780 |
| C5-C6 | 1.536 |
| C6-C7 | 1.551 |
| C7-C8 | 1.523 |
| C8-C9 | 1.513 |
| C9-O10 | 1.422 |
| C7-C11 | 1.540 |
| C11-C12 | 1.529 |
| C12-N13 | 1.446 |
| N13-C14 | 1.356 |
| C14:N15 | 1.374 |
| N15:C16 | 1.301 |
| C16:S17 | 1.703 |
| S17:N18 | 1.655 |
| C12-C5 | 1.545 |
| N18:C14 | 1.321 |

| angle | value (degrees) |
| --- | --- |
| N1-S2-O3 | 106.8 |
| N1-S2-O4 | 107.1 |
| N1-S2-C5 | 106.7 |
| O3-S2-O4 | 121.3 |
| O3-S2-C5 | 106.2 |
| O4-S2-C5 | 107.9 |
| S2-C5-C6 | 111.9 |
| S2-C5-C12 | 118.6 |
| C6-C5-C12 | 104.5 |
| C5-C6-C7 | 105.1 |
| C6-C7-C8 | 112.6 |
| C6-C7-C11 | 105.0 |
| C8-C7-C11 | 113.3 |
| C7-C8-C9 | 113.3 |

### NS(=O)(=O)[C@H]1C[C@H](CO)N[C@@H]1CCO

| bond | length (Å) |
| --- | --- |
| N1-S2 | 1.643 |
| S2=O3 | 1.435 |
| S2=O4 | 1.429 |
| S2-C5 | 1.772 |
| C5-C6 | 1.534 |
| C6-C7 | 1.530 |
| C7-C8 | 1.525 |
| C8-O9 | 1.406 |
| C7-N10 | 1.467 |
| N10-C11 | 1.473 |
| C11-C12 | 1.525 |
| C12-C13 | 1.521 |
| C13-O14 | 1.415 |
| C11-C5 | 1.558 |

| angle | value (degrees) |
| --- | --- |
| N1-S2-O3 | 107.4 |
| N1-S2-O4 | 107.9 |
| N1-S2-C5 | 103.5 |
| O3-S2-O4 | 120.7 |
| O3-S2-C5 | 107.6 |
| O4-S2-C5 | 108.5 |
| S2-C5-C6 | 112.0 |
| S2-C5-C11 | 109.6 |
| C6-C5-C11 | 106.3 |
| C5-C6-C7 | 103.3 |
| C6-C7-C8 | 111.9 |
| C6-C7-N10 | 105.9 |
| C8-C7-N10 | 109.5 |
| C7-C8-O9 | 111.0 |

### NS(=O)(=O)[C@H]1C[C@@H](COC(F)F)[C@@H](C(F)(F)F)CO1

| bond | length (Å) |
| --- | --- |
| N1-S2 | 1.635 |
| S2=O3 | 1.425 |
| S2=O4 | 1.429 |
| S2-C5 | 1.791 |
| C5-C6 | 1.519 |
| C6-C7 | 1.530 |
| C7-C8 | 1.514 |
| C8-O9 | 1.435 |
| O9-C10 | 1.348 |
| C10-F11 | 1.353 |
| C10-F12 | 1.357 |
| C7-C13 | 1.540 |
| C13-C14 | 1.519 |
| C14-F15 | 1.341 |
| C14-F16 | 1.335 |
| C14-F17 | 1.340 |
| C13-C18 | 1.527 |
| C18-O19 | 1.418 |
| O19-C5 | 1.403 |

| angle | value (degrees) |
| --- | --- |
| N1-S2-O3 | 110.1 |
| N1-S2-O4 | 107.0 |
| N1-S2-C5 | 102.2 |
| O3-S2-O4 | 121.8 |
| O3-S2-C5 | 107.9 |
| O4-S2-C5 | 106.2 |
| S2-C5-C6 | 109.8 |
| S2-C5-O19 | 107.1 |
| C6-C5-O19 | 112.4 |
| C5-C6-C7 | 109.1 |
| C6-C7-C8 | 110.2 |
| C6-C7-C13 | 111.9 |
| C8-C7-C13 | 115.3 |
| C7-C8-O9 | 107.0 |

### NS(=O)(=O)[C@H]1C[C@@H](CSc2cccnc2)Nc2ocnc21

| bond | length (Å) |
| --- | --- |
| N1-S2 | 1.629 |
| S2=O3 | 1.425 |
| S2=O4 | 1.428 |
| S2-C5 | 1.799 |
| C5-C6 | 1.540 |
| C6-C7 | 1.532 |
| C7-C8 | 1.516 |
| C8-S9 | 1.816 |
| S9-C10 | 1.770 |
| C10:C11 | 1.391 |
| C11:C12 | 1.389 |
| C12:C13 | 1.389 |
| C13:N14 | 1.337 |
| N14:C15 | 1.332 |
| C7-N16 | 1.467 |
| N16-C17 | 1.370 |
| C17:O18 | 1.354 |
| O18:C19 | 1.368 |
| C19:N20 | 1.287 |
| N20:C21 | 1.396 |
| C21-C5 | 1.485 |
| C15:C10 | 1.397 |
| C21:C17 | 1.350 |

| angle | value (degrees) |
| --- | --- |
| N1-S2-O3 | 107.6 |
| N1-S2-O4 | 106.9 |
| N1-S2-C5 | 105.6 |
| O3-S2-O4 | 121.6 |
| O3-S2-C5 | 107.0 |
| O4-S2-C5 | 107.1 |
| S2-C5-C6 | 108.5 |
| S2-C5-C21 | 111.4 |
| C6-C5-C21 | 107.7 |
| C5-C6-C7 | 112.3 |
| C6-C7-C8 | 110.7 |
| C6-C7-N16 | 109.4 |
| C8-C7-N16 | 109.2 |
| C7-C8-S9 | 113.2 |

### NS(=O)(=O)[C@H]1C[C@H](NO)C[C@H](C(=O)O)C1

| bond | length (Å) |
| --- | --- |
| N1-S2 | 1.647 |
| S2=O3 | 1.430 |
| S2=O4 | 1.433 |
| S2-C5 | 1.787 |
| C5-C6 | 1.531 |
| C6-C7 | 1.529 |
| C7-N8 | 1.462 |
| N8-O9 | 1.442 |
| C7-C10 | 1.520 |
| C10-C11 | 1.534 |
| C11-C12 | 1.506 |
| C12=O13 | 1.204 |
| C12-O14 | 1.350 |
| C11-C15 | 1.525 |
| C15-C5 | 1.527 |

| angle | value (degrees) |
| --- | --- |
| N1-S2-O3 | 107.8 |
| N1-S2-O4 | 107.3 |
| N1-S2-C5 | 102.7 |
| O3-S2-O4 | 120.8 |
| O3-S2-C5 | 107.3 |
| O4-S2-C5 | 109.5 |
| S2-C5-C6 | 110.1 |
| S2-C5-C15 | 113.1 |
| C6-C5-C15 | 112.4 |
| C5-C6-C7 | 113.2 |
| C6-C7-N8 | 113.1 |
| C6-C7-C10 | 111.0 |
| N8-C7-C10 | 109.8 |
| C7-N8-O9 | 108.5 |